Calculated electron affinities of radicals (isolated molecules, 298.15 K, from a machine-learned potential, ±3 kJ/mol):

radical                        anion                           electron affinity (kJ/mol)
O=C([N]Oc1ccccc1)Nc1ccc(F)cc1  O=C([N-]Oc1ccccc1)Nc1ccc(F)cc1  264
O=C([N]c1ccc(F)cc1)NOc1ccccc1  O=C([N-]c1ccc(F)cc1)NOc1ccccc1  295